Computed bond dissociation enthalpies of C=CC1CCC(CO)C1 (gas phase, 298.15 K, ±0.02 eV):

bond: radicals formed; bond dissociation enthalpy (eV)
C-H: [CH]=CC1CCC(CO)C1 + [H]; 4.820
C-H: C=[C]C1CCC(CO)C1 + [H]; 4.679
O-H: C=CC1CCC(C[O])C1 + [H]; 4.547
C-C: [CH]=C + OCC1C[CH]CC1; 4.232
C-H: C=CC1[CH]C(CO)CC1 + [H]; 4.212
C-H: C=CC1[CH]CC(CO)C1 + [H]; 4.200
C-H: C=CC1C[CH]C(CO)C1 + [H]; 4.194
C-H: C=CC1CC[C](CO)C1 + [H]; 4.170
C-H: C=CC1CCC([CH]O)C1 + [H]; 4.121
C-O: [CH2]C1CCC(C=C)C1 + [OH]; 4.087
C-C: C=CC1C[CH]CC1 + [CH2]O; 3.609
C-H: C=C[C]1CCC(CO)C1 + [H]; 3.531